# Electron affinities of radicals, computed (isolated molecules, 298.15 K, machine-learned potential, ±0.02 eV)

radical: anion, electron affinity (eV)
[CH2]C(=O)NC1CCN(C2CC2)CC1: [CH2-]C(=O)NC1CCN(C2CC2)CC1, 1.596
[CH2]C(=O)NC1CCN(Cc2ccccc2)CC1: [CH2-]C(=O)NC1CCN(Cc2ccccc2)CC1, 1.630
[CH2]C(=O)NC1CCN(N(C)C)CC1: [CH2-]C(=O)NC1CCN(N(C)C)CC1, 1.647
[CH2]C(=O)NC1CCN(CO)CC1: [CH2-]C(=O)NC1CCN(CO)CC1, 1.663
[CH2]C(=O)NC1CCN(Cl)CC1: [CH2-]C(=O)NC1CCN(Cl)CC1, 1.774
[CH2]C(=O)NC1CCN(C=O)CC1: [CH2-]C(=O)NC1CCN(C=O)CC1, 1.857
CC(=O)NC1CCN(C[O])CC1: CC(=O)NC1CCN(C[O-])CC1, 2.369
CC(=O)[N]C1CCN(C2CC2)CC1: CC(=O)[N-]C1CCN(C2CC2)CC1, 2.759
CC(=O)[N]C1CCN(N(C)C)CC1: CC(=O)[N-]C1CCN(N(C)C)CC1, 2.774
CC(=O)[N]C1CCN(Cc2ccccc2)CC1: CC(=O)[N-]C1CCN(Cc2ccccc2)CC1, 2.814
CC(=O)[N]C1CCN(CO)CC1: CC(=O)[N-]C1CCN(CO)CC1, 2.890
CC(=O)[N]C1CCN(Cl)CC1: CC(=O)[N-]C1CCN(Cl)CC1, 2.979
CC(=O)[N]C1CCN(C=O)CC1: CC(=O)[N-]C1CCN(C=O)CC1, 3.096